Isomers, computed (isolated molecules, 298.15 K, from a machine-learned potential, ±0.3 kcal/mol):

C12H19ClN2O5S2

isomer: enthalpy above the lowest of these (kcal/mol)
C[C@@H]1CS[C@@](CO)(OC(=O)[C@@H]2C[C@H](Cl)C[C@H]2N(O)/C=N/O)S1: 0.0
C[C@@H]1CS[C@@](CO)(OC(=O)[C@@H]2C[C@@H](Cl)C[C@@H]2N(O)/C=N\O)S1: 0.9
C[C@@H]1CS[C@@](CO)(OC(=O)[C@@H]2C[C@@H](Cl)C[C@@H]2N(O)/C=N/O)S1: 2.1
C[C@@H]1CS[C@@](CO)(OC(=O)[C@@H]2C[C@H](Cl)C[C@@H]2N(O)/C=N\O)S1: 4.1

C20H35NO2S

C#C[C@@H]1CC[C@H]2O[C@@H](OC)S[C@@H](C(C)(C)CNCC(C)(C)C)[C@@H]2C1: 0.0
C#C[C@@H]1CC[C@@H]2O[C@H](OC)S[C@H](C(C)(C)CNCC(C)(C)C)[C@@H]2C1: 0.3
C#C[C@@H]1CC[C@@H]2O[C@@H](OC)S[C@H](C(C)(C)CNCC(C)(C)C)[C@H]2C1: 2.3
C#C[C@@H]1CC[C@H]2O[C@@H](OC)S[C@H](C(C)(C)CNCC(C)(C)C)[C@H]2C1: 3.3